Calculated electron affinities of radicals (gas phase, 298.15 K, machine-learned potential, ±2 kJ/mol):

| radical | anion | electron affinity (kJ/mol) |
| --- | --- | --- |
| [CH2]C(=O)c1cccc(C2CC2)c1OC | [CH2-]C(=O)c1cccc(C2CC2)c1OC | 199.2 |